Computed vibrations (isolated molecules, harmonic)

C=C/C(CS)=N/C, C5H9NS:

Vibrational wavenumbers, cm⁻¹: 76, 120, 128, 168, 220, 264, 296, 370, 482, 524, 544, 673, 770, 805, 850, 941, 971, 1031, 1035, 1061, 1090, 1157, 1190, 1265, 1305, 1333, 1429, 1457, 1486, 1508, 1521, 1657, 1681, 2705, 3012, 3077, 3092, 3135, 3144, 3154, 3186, 3243
Zero-point energy: 3.543 eV
Entropy at 298.15 K (vibrations below 60 cm^-1 counted as 60): 380.3 J/(mol K)
Rotational constants (GHz): 2.156, 2.083, 1.163

C=C/C(CS)=N\C, C5H9NS:

Vibrational wavenumbers, cm⁻¹: 68, 85, 124, 151, 220, 256, 298, 344, 432, 466, 595, 685, 770, 794, 813, 958, 977, 1017, 1032, 1079, 1092, 1147, 1211, 1265, 1335, 1339, 1431, 1453, 1476, 1500, 1522, 1649, 1688, 2707, 3019, 3084, 3086, 3135, 3152, 3159, 3194, 3249
Zero-point energy: 3.537 eV
Entropy at 298.15 K (vibrations below 60 cm^-1 counted as 60): 386.9 J/(mol K)
Rotational constants (GHz): 2.900, 1.518, 1.111